Bond strengths of Clc1ccc(C2C=C(c3ccccc3)C2)cc1 (calculated, gas phase, 298.15 K, from a machine-learned potential, ±0.03 eV)

bond: radicals formed; bond dissociation enthalpy (eV)
- C-C: Clc1ccc(C2C=[C]C2)cc1 + [c]1ccccc1 (phenyl radical); 5.240
- C-H: Clc1[c]cc(C2C=C(c3ccccc3)C2)cc1 + [H] (hydrogen atom); 4.950
- C-H: Clc1ccc(C2C=C(c3[c]cccc3)C2)cc1 + [H] (hydrogen atom); 4.898
- C-H: Clc1ccc(C2C=C(c3cc[c]cc3)C2)cc1 + [H] (hydrogen atom); 4.896
- C-H: Clc1c[c]c(C2C=C(c3ccccc3)C2)cc1 + [H] (hydrogen atom); 4.892
- C-H: Clc1ccc(C2C=C(c3c[c]ccc3)C2)cc1 + [H] (hydrogen atom); 4.883
- C-H: Clc1ccc(C2[C]=C(c3ccccc3)C2)cc1 + [H] (hydrogen atom); 4.844
- C-Cl: [Cl] (chlorine atom) + [c]1ccc(C2C=C(c3ccccc3)C2)cc1; 4.218
- C-H: Clc1ccc(C2[CH]C(c3ccccc3)=C2)cc1 + [H] (hydrogen atom); 3.988
- C-C: Clc1cc[c]cc1 + [CH]1C=C(c2ccccc2)C1; 3.938
- C-H: Clc1ccc([C]2C=C(c3ccccc3)C2)cc1 + [H] (hydrogen atom); 3.354